# Reaction enthalpies from bond strengths, calculated (gas phase, 298.15 K, bond dissociation enthalpies in kJ/mol, ±1.9 kJ/mol)

OC1C=COC=C1 + F → FC1C=COC=C1 + O
Broken: C-O in OC1C=COC=C1 303, F-H in F 570
Formed: C-F in FC1C=COC=C1 381, O-H in O 496
ΔH = 873 - 877 = -4 kJ/mol

CC(C)c1ccccc1C(C)C + CCl → Cc1ccccc1C(C)C + CC(C)Cl
Broken: C-C in CC(C)c1ccccc1C(C)C 408, C-Cl in CCl 350
Formed: C-C in Cc1ccccc1C(C)C 423, C-Cl in CC(C)Cl 357
ΔH = 758 - 780 = -22 kJ/mol

CCCSCC + CCl → CCSCC(C)C + Cl
Broken: C-H in CCCSCC 406, C-Cl in CCl 350
Formed: C-C in CCSCC(C)C 364, H-Cl in Cl 431
ΔH = 756 - 795 = -39 kJ/mol